Conformers of C=C(N)CO/C=C\O (calculated, gas phase, atoms numbered as in the SMILES, hydrogens last, from a machine-learned potential, ±0.4 kJ/mol)

{"conformer": "1", "shape": "C1-C2-N3-H11 20°; C1-C2-C4-O5 -132°; C2-C4-O5-C6 67°; C4-O5-C6-C7 163°; C6-C7-O8-H17 -2°", "relative_energy_kj_per_mol": 0.0}
{"conformer": "2", "shape": "C1-C2-N3-H11 -19°; C1-C2-C4-O5 132°; C2-C4-O5-C6 171°; C4-O5-C6-C7 141°; C6-C7-O8-H17 -1°", "relative_energy_kj_per_mol": 2.6}
{"conformer": "3", "shape": "C1-C2-N3-H11 19°; C1-C2-C4-O5 -121°; C2-C4-O5-C6 -89°; C4-O5-C6-C7 144°; C6-C7-O8-H17 1°", "relative_energy_kj_per_mol": 5.3}
{"conformer": "4", "shape": "C1-C2-N3-H11 -23°; C1-C2-C4-O5 -139°; C2-C4-O5-C6 65°; C4-O5-C6-C7 143°; C6-C7-O8-H17 -1°", "relative_energy_kj_per_mol": 5.8}
{"conformer": "5", "shape": "C1-C2-N3-H11 130°; C1-C2-C4-O5 -148°; C2-C4-O5-C6 -126°; C4-O5-C6-C7 61°; C6-C7-O8-H17 11°", "relative_energy_kj_per_mol": 6.3}